Bonds broken and formed, computed (gas phase, 298.15 K, bond dissociation enthalpies in kcal/mol, ±0.5 kcal/mol):

CS(=O)(=O)C1CCCC1 (methylsulfonylcyclopentane) + N (ammonia) → CS(N)(=O)=O + C1CCCC1 (cyclopentane): ΔH 3.4 kcal/mol
  broken: S-C in CS(=O)(=O)C1CCCC1 (methylsulfonylcyclopentane) 70.7, N-H in N (ammonia) 107.2
  formed: S-N in CS(N)(=O)=O 78.4, C-H in C1CCCC1 (cyclopentane) 96.1

C=CC(=O)OCS + OO (hydrogen peroxide) → O=C(C=CO)OCS + O (water): ΔH -75.8 kcal/mol
  broken: C-H in C=CC(=O)OCS 112.4, O-O in OO (hydrogen peroxide) 50.1
  formed: C-O in O=C(C=CO)OCS 119.7, H-O in O (water) 118.6